**Computed bond strengths of C=CC=CC(C=O)OC=C (isolated molecules, 298.15 K, ±2 kJ/mol)**

bond: radicals formed | bond dissociation enthalpy (kJ/mol)
C-O: C=CC=C[CH]C=O + C=C[O] | 167.7
C-C: C=CC=C[CH]OC=C + formyl radical ([CH]=O) | 247.9
C-H: C=CC=C[C](C=O)OC=C + hydrogen atom ([H]) | 300.7
C-C: [CH]=CC=C + C=CO[CH]C=O | 366.2
C-H: C=CC=CC([C]=O)OC=C + hydrogen atom ([H]) | 371.0
C-O: C=CC=CC([O])C=O + vinyl radical ([CH]=C) | 417.3
C-H: C=[C]C=CC(C=O)OC=C + hydrogen atom ([H]) | 426.4
C-H: C=C[C]=CC(C=O)OC=C + hydrogen atom ([H]) | 432.8
C-H: C=[C]OC(C=O)C=CC=C + hydrogen atom ([H]) | 457.3
C-H: [CH]=CC=CC(C=O)OC=C + hydrogen atom ([H]) | 462.8
C-H: C=CC=[C]C(C=O)OC=C + hydrogen atom ([H]) | 464.5
C-H: [CH]=COC(C=O)C=CC=C + hydrogen atom ([H]) | 471.8
C-C: vinyl radical ([CH]=C) + [CH]=CC(C=O)OC=C | 484.4